Bond strengths (computed, isolated molecules, 298.15 K, machine-learned potential, ±0.5 kcal/mol):

**C=Cc1ccc(N)s1**

bond: radicals formed | bond dissociation enthalpy (kcal/mol)
C-C: vinyl radical, [CH]=C + Nc1cc[c]s1 | 122.6
C-H: C=Cc1c[c]c(N)s1 + hydrogen atom, [H] | 116.2
C-H: C=Cc1[c]cc(N)s1 + hydrogen atom, [H] | 115.1
C-H: [CH]=Cc1ccc(N)s1 + hydrogen atom, [H] | 111.7
C-N: C=Cc1cc[c]s1 + amino radical, [NH2] | 105.3
C-H: C=[C]c1ccc(N)s1 + hydrogen atom, [H] | 101.6
N-H: C=Cc1ccc([NH])s1 + hydrogen atom, [H] | 77.7

**CC#CCOCCC**

C-C: methyl radical, [CH3] + [C]#CCOCCC | 125.4
C-C: [C]#CC + [CH2]OCCC | 118.9
C-H: [CH2]CCOCC#CC + hydrogen atom, [H] | 101.6
C-H: CC#CCOC[CH]C + hydrogen atom, [H] | 99.9
C-H: CC#CCO[CH]CC + hydrogen atom, [H] | 95.7
C-H: [CH2]C#CCOCCC + hydrogen atom, [H] | 91.1
C-C: [CH2]COCC#CC + methyl radical, [CH3] | 90.5
C-O: CC#CC[O] + [CH2]CC | 86.9
C-C: [CH2]OCC#CC + ethyl radical, [CH2]C | 86.8
C-H: CC#C[CH]OCCC + hydrogen atom, [H] | 85.3
C-O: [CH2]C#CC + CCC[O] | 72.1